Molecules in contact, calculated (gas phase, best geometry found, against the relaxed molecules far apart, ±0.004 eV)

| pair | energy gained on contact (eV) | closest contact |
| --- | --- | --- |
| C[N+](C)(C)C with FF | 0.073 | H···F 2.64 Å |
| C1=CCC1 with CBr | 0.112 | H···H 2.64 Å |
| CBr with CC(C)C | 0.092 | H···H 2.47 Å |
| CC#C/C=C/Br with O=c1cccc[nH]1 | 0.346 | H···O 2.31 Å |

19
C[N+](C)(C)C and FF, energy gained on contact 0.073 eV
C -1.0719 -0.5057 -0.8078
N -0.2013 0.3716 0.0275
C -0.8321 1.7160 0.1639
C -0.0330 -0.2390 1.3783
C 1.1330 0.5117 -0.6250
H -0.5983 -1.4785 -0.8971
H -1.1865 -0.0513 -1.7871
H -2.0383 -0.6005 -0.3224
H -1.8010 1.5995 0.6393
H -0.9485 2.1479 -0.8252
H -0.1879 2.3422 0.7733
H 0.4239 -1.2168 1.2634
H 0.6047 0.4063 1.9745
H -1.0105 -0.3314 1.8416
H 1.7576 1.1483 -0.0060
H 1.5785 -0.4734 -0.7204
H 0.9952 0.9596 -1.6042
F 2.2095 -2.8726 0.1797
F 1.2071 -3.4338 -0.6461

15
C1=CCC1 and CBr, energy gained on contact 0.112 eV
C -1.2394 -0.3406 1.2097
C -0.2043 0.4254 1.5845
C -0.3313 1.3673 0.4051
C -1.5332 0.4704 -0.0352
H -1.7073 -1.2175 1.6346
H 0.4762 0.3961 2.4238
H -0.5966 2.3942 0.6531
H 0.5055 1.3762 -0.2935
H -1.3843 -0.0466 -0.9829
H -2.4979 0.9757 -0.0517
C 1.7725 -1.2114 -1.1399
Br 1.0532 -0.6983 -2.8633
H 2.2182 -2.1913 -1.2520
H 0.9542 -1.2261 -0.4304
H 2.5146 -0.4736 -0.8618

19
CBr and CC(C)C, energy gained on contact 0.092 eV
C 0.7519 -1.6994 -2.4490
Br -0.2223 -0.2127 -3.2159
H 1.7642 -1.3659 -2.2593
H 0.7324 -2.5088 -3.1674
H 0.2549 -1.9766 -1.5277
C -1.0630 -0.6325 0.8365
C -0.1682 0.5073 1.3073
C -0.8499 1.8497 1.0768
C 1.1809 0.4657 0.6006
H -1.2744 -0.5304 -0.2304
H -2.0161 -0.6296 1.3656
H -0.5903 -1.6020 1.0014
H 0.0030 0.3877 2.3810
H -1.0266 2.0030 0.0103
H -0.2338 2.6738 1.4369
H -1.8122 1.8978 1.5867
H 1.6844 -0.4886 0.7626
H 1.0468 0.6031 -0.4744
H 1.8383 1.2584 0.9584